Electron affinities of radicals (computed, isolated molecules, 298.15 K, ±0.5 kcal/mol)

| radical | anion | electron affinity (kcal/mol) |
| --- | --- | --- |
| C=C(C)C1C=CCCC1[CH]C#N | C=C(C)C1C=CCCC1[CH-]C#N | 34.5 |